Conformers, calculated (isolated molecules, atoms numbered as in the SMILES, hydrogens last, from a machine-learned potential, ±0.1 kcal/mol):

**O=C1[C@@H](Oc2ccccc2)CC[C@@H]1C(F)(F)F**

{"conformer": "1", "shape": "C2-C3-O4-C5 -88°; C3-O4-C5-C6 -164°; C12-C13-C14-F15 175°", "relative_energy_kcal_per_mol": 0.00}
{"conformer": "2", "shape": "C2-C3-O4-C5 -83°; C3-O4-C5-C6 -171°; C12-C13-C14-F15 60°", "relative_energy_kcal_per_mol": 0.02}
{"conformer": "3", "shape": "C2-C3-O4-C5 -164°; C3-O4-C5-C6 0°; C12-C13-C14-F15 -64°", "relative_energy_kcal_per_mol": 0.77}

**O=C1[C@@H](Oc2ccccc2)CC[C@H]1C(F)(F)F**

{"conformer": "1", "shape": "C2-C3-O4-C5 -82°; C3-O4-C5-C6 -170°; C12-C13-C14-F15 -175°", "relative_energy_kcal_per_mol": 0.00}
{"conformer": "2", "shape": "C2-C3-O4-C5 -78°; C3-O4-C5-C6 -176°; C12-C13-C14-F15 -177°", "relative_energy_kcal_per_mol": 0.00}
{"conformer": "3", "shape": "C2-C3-O4-C5 -80°; C3-O4-C5-C6 3°; C12-C13-C14-F15 -176°", "relative_energy_kcal_per_mol": 0.01}
{"conformer": "4", "shape": "C2-C3-O4-C5 -89°; C3-O4-C5-C6 16°; C12-C13-C14-F15 -61°", "relative_energy_kcal_per_mol": 0.92}
{"conformer": "5", "shape": "C2-C3-O4-C5 -171°; C3-O4-C5-C6 -179°; C12-C13-C14-F15 64°", "relative_energy_kcal_per_mol": 1.28}